# Isomers (computed, gas phase, 298.15 K)

## C6H6O2 (±0.8 kJ/mol)

isomer	ΔH relative to the lowest isomer listed (kJ/mol)
C#C/C(C)=C/C(=O)O	0.0
C#C/C(C)=C\C(=O)O	2.0

## C9H12S2Si (±0.9 kJ/mol)

isomer	ΔH relative to the lowest isomer listed (kJ/mol)
C=C[C@H](S/C=C/[SiH3])c1cccs1	0.0
C=C[C@H](S/C=C\[SiH3])c1cccs1	5.0

## C10H16F2S (±2 kJ/mol)

isomer	ΔH relative to the lowest isomer listed (kJ/mol)
FC(F)[C@]12CCCC[C@H]1CSCC2	0.0
FC(F)[C@H]1CCCC[C@@H]2CCS[C@@H]21	11.2
CC[C@H]1C[C@]2(C(F)F)SCCC[C@H]12	69.1

## C11H14N2OS2 (±1.1 kJ/mol)

isomer	ΔH relative to the lowest isomer listed (kJ/mol)
c1ccc(O[C@H]2CNC[C@H]3CSS[C@@H]32)nc1	0.0
c1ccc(O[C@H]2CNC[C@@H]3CSS[C@H]32)nc1	0.0
c1ccc(O[C@H]2CNC[C@@H]3CSS[C@@H]32)nc1	0.2
c1ccc(O[C@H]2CNC[C@H]3CSS[C@H]32)nc1	1.2